**Computed conformers (gas phase, atoms numbered as in the SMILES, hydrogens last, ±0.4 kJ/mol)**

CS[C@H]1CN[C@H]2CCCC[C@]21F

conformer,shape,ΔE (kJ/mol)
1,C1-S2-C3-C4 170°; N5 on C6 axial; F12 on C11 axial; C3 on C11 equatorial,0.0
2,C1-S2-C3-C4 68°; N5 on C6 equatorial; F12 on C11 equatorial; C3 on C11 axial,2.5
3,C1-S2-C3-C4 149°; N5 on C6 equatorial; F12 on C11 equatorial; C3 on C11 axial,4.2
4,C1-S2-C3-C4 69°; N5 on C6 axial; F12 on C11 axial; C3 on C11 equatorial,6.9
5,C1-S2-C3-C4 72°,9.9

CS[C@H]1CN[C@H]2CCCC[C@@]21F

conformer,shape,ΔE (kJ/mol)
1,C1-S2-C3-C4 -56°; N5 on C6 equatorial; F12 on C11 axial; C3 on C11 equatorial,0.0
2,C1-S2-C3-C4 76°; N5 on C6 equatorial; F12 on C11 axial; C3 on C11 equatorial,1.4
3,C1-S2-C3-C4 152°; N5 on C6 equatorial; F12 on C11 axial; C3 on C11 equatorial,3.0
4,C1-S2-C3-C4 -60°; N5 on C6 equatorial; F12 on C11 axial; C3 on C11 equatorial,7.8
5,C1-S2-C3-C4 152°; N5 on C6 equatorial; F12 on C11 axial; C3 on C11 equatorial,10.8

CO/C=C(\c1ccco1)C1CC1

conformer,shape,ΔE (kJ/mol)
1,C1-O2-C3-C4 -177°; C3-C4-C5-C6 1°; C3-C4-C10-C11 -102°,0.0
2,C1-O2-C3-C4 -11°; C3-C4-C5-C6 -84°; C3-C4-C10-C11 107°,20.1

CC(=O)OC[C@](O)(C#N)c1ccc(C)cc1

conformer,shape,ΔE (kJ/mol)
1,C1-C2-O4-C5 -178°; C2-O4-C5-C6 -73°; O4-C5-C6-O7 86°; C5-C6-O7-H22 -36°; C5-C6-C10-C11 -101°; hydrogen bond O7-H···O3 1.81 Å,0.0
2,C1-C2-O4-C5 -178°; C2-O4-C5-C6 -70°; O4-C5-C6-O7 89°; C5-C6-O7-H22 -40°; C5-C6-C10-C11 -98°; hydrogen bond O7-H···O3 1.82 Å,0.0
3,C1-C2-O4-C5 176°; C2-O4-C5-C6 89°; O4-C5-C6-O7 -62°; C5-C6-O7-H22 -22°; C5-C6-C10-C11 -103°; hydrogen bond O7-H···O3 1.99 Å,3.9
4,C1-C2-O4-C5 175°; C2-O4-C5-C6 89°; O4-C5-C6-O7 -61°; C5-C6-O7-H22 -22°; C5-C6-C10-C11 -101°; hydrogen bond O7-H···O3 1.99 Å,3.9
5,C1-C2-O4-C5 -174°; C2-O4-C5-C6 116°; O4-C5-C6-O7 58°; C5-C6-O7-H22 -50°; C5-C6-C10-C11 -98°,4.7

CCN1CSC[C@H]2CCC[C@]21NC[C@H]1CNc2[nH]nnc21

conformer,shape,ΔE (kJ/mol)
1,C1-C2-N3-C4 -59°; C10-C11-N12-C13 71°; C11-N12-C13-C14 169°; N12-C13-C14-C15 -175°; C2 on N3 axial; C8 on C7 equatorial; C10 on C11 axial; N12 on C11 equatorial,0.0
2,C1-C2-N3-C4 74°; C10-C11-N12-C13 60°; C11-N12-C13-C14 170°; N12-C13-C14-C15 -178°; C2 on N3 axial; C8 on C7 equatorial; C10 on C11 axial; N12 on C11 equatorial,12.3
3,C1-C2-N3-C4 -55°; C10-C11-N12-C13 -151°; C11-N12-C13-C14 -172°; N12-C13-C14-C15 -57°; C2 on N3 axial; C8 on C7 equatorial; C10 on C11 axial; N12 on C11 equatorial,13.6
4,C1-C2-N3-C4 63°; C10-C11-N12-C13 176°; C11-N12-C13-C14 -178°; N12-C13-C14-C15 -64°,16.1
5,C1-C2-N3-C4 -123°; C10-C11-N12-C13 58°; C11-N12-C13-C14 170°; N12-C13-C14-C15 69°; C2 on N3 axial; C8 on C7 equatorial; C10 on C11 axial; N12 on C11 equatorial,17.7

CCN1CSC[C@H]2CCC[C@]21NC[C@@H]1CNc2[nH]nnc21

conformer,shape,ΔE (kJ/mol)
1,C1-C2-N3-C4 131°; C10-C11-N12-C13 80°; C11-N12-C13-C14 -171°; N12-C13-C14-C15 63°,0.0
2,C1-C2-N3-C4 -85°; C10-C11-N12-C13 54°; C11-N12-C13-C14 171°; N12-C13-C14-C15 -64°; C2 on N3 axial; C8 on C7 equatorial; C10 on C11 axial; N12 on C11 equatorial,1.7
3,C1-C2-N3-C4 -68°; C10-C11-N12-C13 63°; C11-N12-C13-C14 85°; N12-C13-C14-C15 177°; C2 on N3 axial; C8 on C7 equatorial; C10 on C11 axial; N12 on C11 equatorial,2.1
4,C1-C2-N3-C4 -129°; C10-C11-N12-C13 -153°; C11-N12-C13-C14 169°; N12-C13-C14-C15 178°; C2 on N3 axial; C8 on C7 equatorial; C10 on C11 axial; N12 on C11 equatorial,8.5
5,C1-C2-N3-C4 84°; C10-C11-N12-C13 -58°; C11-N12-C13-C14 169°; N12-C13-C14-C15 -61°,9.3